Calculated vibrations (gas phase, harmonic):

C[P@@](CS(=O)(=O)c1ccc2c[nH]nc2c1)[C@@H](/C=N\O)S(N)(=O)=O, C11H15N4O5PS2

Vibrational wavenumbers, cm⁻¹: 13, 15, 28, 47, 55, 64, 76, 106, 129, 147, 156, 178, 185, 191, 218, 228, 233, 244, 252, 267, 282, 301, 321, 357, 372, 393, 414, 434, 438, 468, 493, 515, 526, 536, 557, 584, 599, 616, 637, 650, 693, 699, 701, 747, 752, 778, 789, 792, 797, 806, 821, 824, 900, 912, 913, 926, 934, 946, 946, 953, 974, 1074, 1080, 1081, 1098, 1106, 1156, 1159, 1176, 1185, 1199, 1205, 1229, 1254, 1299, 1315, 1326, 1330, 1366, 1392, 1398, 1411, 1420, 1426, 1473, 1477, 1486, 1506, 1530, 1590, 1590, 1670, 1695, 3039, 3044, 3104, 3133, 3136, 3141, 3194, 3198, 3213, 3223, 3275, 3545, 3661, 3661, 3840
Zero-point energy: 729.9 kJ/mol
Entropy at 298.15 K (vibrations below 60 cm^-1 counted as 60): 668.5 J/(mol K)
Rotational constants (GHz): 0.330, 0.140, 0.114

C[P@@](CS(=O)(=O)c1ccc2c[nH]nc2c1)[C@H](/C=N\O)S(N)(=O)=O, C11H15N4O5PS2

Vibrational wavenumbers, cm⁻¹: 18, 31, 43, 50, 62, 73, 82, 125, 135, 143, 155, 161, 192, 197, 226, 240, 243, 255, 273, 283, 299, 310, 340, 358, 373, 385, 419, 442, 465, 471, 504, 514, 530, 530, 541, 583, 588, 618, 640, 650, 693, 697, 709, 744, 754, 776, 782, 788, 793, 804, 829, 831, 887, 905, 910, 921, 934, 945, 948, 953, 979, 1068, 1074, 1081, 1099, 1103, 1157, 1160, 1179, 1192, 1201, 1203, 1223, 1255, 1298, 1317, 1329, 1335, 1369, 1391, 1397, 1407, 1420, 1427, 1466, 1474, 1485, 1507, 1530, 1588, 1591, 1670, 1690, 3036, 3056, 3091, 3130, 3137, 3139, 3192, 3199, 3216, 3220, 3276, 3519, 3651, 3660, 3838
Zero-point energy: 730.8 kJ/mol
Entropy at 298.15 K (vibrations below 60 cm^-1 counted as 60): 660.2 J/(mol K)
Rotational constants (GHz): 0.302, 0.185, 0.139

C[S@@](=O)[C@@H]1C[N@@]1CN, C4H10N2OS

Vibrational wavenumbers, cm⁻¹: 61, 81, 139, 161, 223, 276, 288, 296, 325, 382, 424, 540, 691, 732, 798, 873, 913, 940, 946, 957, 996, 1052, 1084, 1112, 1122, 1158, 1166, 1229, 1270, 1323, 1351, 1398, 1408, 1459, 1472, 1497, 1515, 1674, 2997, 3043, 3092, 3111, 3119, 3150, 3160, 3216, 3514, 3600
Zero-point energy: 390.8 kJ/mol
Entropy at 298.15 K (vibrations below 60 cm^-1 counted as 60): 399.9 J/(mol K)
Rotational constants (GHz): 4.110, 0.912, 0.805

C[S@@](=O)[C@@H]1C[N@]1CN, C4H10N2OS

Vibrational wavenumbers, cm⁻¹: 59, 86, 134, 199, 225, 227, 286, 309, 352, 416, 502, 543, 647, 698, 757, 879, 896, 946, 953, 968, 984, 1035, 1095, 1105, 1120, 1142, 1156, 1268, 1288, 1326, 1334, 1397, 1415, 1456, 1473, 1498, 1525, 1672, 3045, 3049, 3104, 3105, 3133, 3153, 3161, 3212, 3507, 3594
Zero-point energy: 391.4 kJ/mol
Entropy at 298.15 K (vibrations below 60 cm^-1 counted as 60): 396.9 J/(mol K)
Rotational constants (GHz): 3.738, 1.065, 0.955

CS(=O)(=O)c1ccc(CO)[nH]1, C6H9NO3S

Vibrational wavenumbers, cm⁻¹: 37, 58, 99, 121, 166, 218, 262, 298, 329, 338, 363, 430, 458, 504, 564, 599, 636, 667, 743, 782, 804, 881, 958, 976, 978, 992, 1006, 1052, 1072, 1146, 1188, 1204, 1262, 1304, 1353, 1356, 1382, 1416, 1444, 1460, 1462, 1462, 1511, 1515, 1605, 3046, 3060, 3099, 3166, 3178, 3250, 3268, 3634, 3831
Zero-point energy: 406.7 kJ/mol
Entropy at 298.15 K (vibrations below 60 cm^-1 counted as 60): 437.2 J/(mol K)
Rotational constants (GHz): 2.072, 0.572, 0.507

c1c[nH]c(SC[C@@H]2CCNCN2)n1, C8H14N4S

Vibrational wavenumbers, cm⁻¹: 32, 64, 101, 119, 131, 213, 257, 270, 284, 351, 374, 464, 483, 488, 499, 619, 632, 696, 742, 746, 770, 797, 820, 860, 867, 884, 928, 946, 957, 972, 1001, 1014, 1076, 1097, 1116, 1124, 1126, 1144, 1167, 1182, 1189, 1235, 1263, 1273, 1308, 1332, 1356, 1372, 1375, 1384, 1392, 1407, 1448, 1456, 1475, 1482, 1485, 1489, 1500, 1509, 1561, 3009, 3029, 3032, 3045, 3053, 3072, 3100, 3101, 3116, 3257, 3281, 3400, 3444, 3514
Zero-point energy: 605.0 kJ/mol
Entropy at 298.15 K (vibrations below 60 cm^-1 counted as 60): 451.5 J/(mol K)
Rotational constants (GHz): 1.521, 0.392, 0.326